Conformers of CC(C)(C)C(=O)CCC(=O)c1ccccc1, computed (gas phase, atoms numbered as in the SMILES, hydrogens last, ±0.004 eV)

conformer: shape | energy above the lowest (eV)
1: C1-C2-C5-O6 -12°; C2-C5-C7-C8 159°; C5-C7-C8-C9 -67°; C7-C8-C9-O10 -7°; C8-C9-C11-C12 1° | 0.000
2: C1-C2-C5-O6 15°; C2-C5-C7-C8 -158°; C5-C7-C8-C9 69°; C7-C8-C9-O10 3°; C8-C9-C11-C12 -177° | 0.001
3: C1-C2-C5-O6 -9°; C2-C5-C7-C8 161°; C5-C7-C8-C9 -66°; C7-C8-C9-O10 -7°; C8-C9-C11-C12 4° | 0.003
4: C1-C2-C5-O6 -16°; C2-C5-C7-C8 171°; C5-C7-C8-C9 -179°; C7-C8-C9-O10 1°; C8-C9-C11-C12 -180° | 0.055